## Geometry, computed (gas phase, Å, at the energy minimum)

20
C8H10OS
H 0.3200 0.7005 2.5340
O 2.7128 -0.0372 1.1813
H 1.1812 1.9051 0.3452
C -0.3573 0.4204 0.5054
H 2.1881 -2.7338 0.2624
H -2.7343 -0.1725 -1.8469
H 0.4647 -2.7484 0.7260
C -1.4542 -0.1647 -0.1272
C 1.3035 -2.1230 0.4231
H -1.5257 1.6729 -2.9706
H -0.5911 -0.7961 2.2698
S 1.7189 -0.9822 1.7438
C 0.1181 -0.0991 1.8212
H 1.0664 -1.5549 -0.4737
C 0.3186 1.4630 -0.1319
H 0.4310 2.7108 -1.8684
C -0.1010 1.9065 -1.3805
C -1.1988 1.3211 -2.0028
H -1.9835 -0.9727 0.3621
C -1.8775 0.2845 -1.3724
SMILES: C[S@@](=O)Cc1ccccc1

19
C8H9BrS
C -0.8169 1.3380 -0.6884
H 3.0143 1.6475 -1.0281
H 1.5358 3.2309 -2.2241
C 0.0122 0.4435 -0.0179
C 1.3969 0.5611 -0.1416
H -0.9206 3.0319 -1.9990
H -2.0819 -3.1431 1.1012
H -0.7669 -4.3305 1.0229
C 1.9411 1.5610 -0.9352
H -0.7945 -3.1351 2.3375
S -0.0175 -2.2391 0.2504
C 1.1092 2.4527 -1.6075
C -1.0232 -3.3080 1.2887
Br -0.1949 -0.3253 2.7311
H 2.0394 -0.1262 0.3924
C -0.2698 2.3412 -1.4820
H -1.8910 1.2500 -0.5898
C -0.5934 -0.6445 0.8102
H -1.6784 -0.6060 0.7792
SMILES: CS[C@@H](Br)c1ccccc1

20
C9H9NS
H -0.2899 -0.8499 -2.3131
C 1.0122 2.0413 -0.1138
H -0.2179 -1.6580 2.5776
C -0.4598 0.1562 -0.4250
H -0.3959 1.3535 1.3555
C 1.0569 0.8151 -2.1825
H 1.3752 2.8463 0.5093
C 0.0695 -0.0319 -1.7023
H 0.7891 -2.9960 1.9916
C 1.5327 1.8549 -1.3867
N -2.7456 0.0809 2.2011
C 0.3046 -2.0634 1.7132
C -2.2277 -0.3088 1.2430
C -1.5188 -0.8066 0.0641
H 1.0536 -1.3602 1.3561
C 0.0156 1.1953 0.3677
H 1.4548 0.6662 -3.1761
S -0.8584 -2.4748 0.4051
H 2.3031 2.5141 -1.7604
H -2.2534 -0.9743 -0.7242
SMILES: CS[C@@H](C#N)c1ccccc1

24
C10H12OS
C 0.7119 -0.9200 -2.0285
C 2.3495 0.6481 2.4607
H -2.8634 -0.1956 -2.4339
H 0.8684 1.8429 -0.3430
C 1.5027 -0.4246 2.7167
H 0.7464 -1.5557 -2.9075
H -3.6833 1.3486 -2.1227
H 1.5612 -1.1404 -1.3817
H -0.2295 -1.5153 2.0740
H 3.1809 0.8536 3.1195
C -3.1362 0.5259 -1.6687
C 0.4312 -0.6825 1.8700
H -3.7619 0.0460 -0.9198
H -1.7369 -0.7323 0.4190
C -0.5668 -1.1825 -1.2812
H 1.6717 -1.0574 3.5763
H 2.7644 2.3006 1.1554
C 1.0440 1.2006 0.5095
H 0.7802 0.1286 -2.3134
O -1.3048 -2.1022 -1.5638
C 0.1920 0.1248 0.7576
C 2.1154 1.4602 1.3570
S -1.6820 1.2598 -0.8994
C -0.9551 -0.2315 -0.1520
SMILES: CS[C@@H](C(C)=O)c1ccccc1

22
C9H12S
C -0.0217 0.3549 0.0090
H 1.7040 0.2599 1.2388
H 3.3605 0.9176 -0.4799
C -0.8055 0.7226 1.0994
C -2.1724 0.9468 0.9532
H -0.1658 -2.3092 0.5836
H -0.3426 0.8341 2.0721
H 1.0804 -2.2593 1.8557
H -3.8304 0.9720 -0.4094
C -1.9943 0.4287 -1.3875
H 2.0621 2.1196 -0.3767
H 1.0995 -3.5520 0.6443
C -0.6327 0.2052 -1.2377
H -0.0391 -0.1077 -2.0865
C 0.8802 -2.5006 0.8133
S 1.9572 -1.5590 -0.2777
H -2.7657 1.2315 1.8108
C 2.2990 1.0918 -0.6481
H -2.4544 0.3082 -2.3582
H 2.0935 0.9645 -1.7101
C -2.7697 0.8016 -0.2915
C 1.4579 0.1288 0.1830
SMILES: CS[C@@H](C)c1ccccc1

23
C10H11NS
H -0.6715 1.8625 -1.8595
C -1.7391 2.4960 -0.1813
C 0.4257 1.3068 -0.0758
C 2.9114 0.1461 0.1419
H -1.1473 -2.7386 -1.7915
H 0.0342 3.2291 -0.9983
H -0.0702 -0.5326 -2.0314
C -0.4689 2.2706 -0.8696
H 3.9215 0.0653 -0.2513
H 0.5812 1.7236 0.9207
H 2.4379 -0.8328 0.1293
H 2.9545 0.5274 1.1599
H -0.4306 0.1028 2.1832
N -2.7294 2.6708 0.3891
S 2.0307 1.2929 -0.9284
H -1.4773 -2.1193 2.4323
H -1.8450 -3.5447 0.4427
C -0.3957 -0.8731 -1.0569
C -0.9910 -2.1193 -0.9197
C -1.3827 -2.5737 0.3373
C -1.1759 -1.7746 1.4536
C -0.1904 -0.0620 0.0603
C -0.5822 -0.5232 1.3133
SMILES: CS[C@@H](CC#N)c1ccccc1